## Bond dissociation enthalpies, computed (isolated molecules, 298.15 K, ±0.02 eV)

### Nc1cccc(NC(=O)Cc2ccccc2)c1

bond: radicals formed | bond dissociation enthalpy (eV)
C-H: Nc1cc[c]c(NC(=O)Cc2ccccc2)c1 + hydrogen atom ([H]) | 4.958
C-H: Nc1[c]ccc(NC(=O)Cc2ccccc2)c1 + hydrogen atom ([H]) | 4.939
C-H: Nc1[c]c(NC(=O)Cc2ccccc2)ccc1 + hydrogen atom ([H]) | 4.935
C-H: Nc1cccc(NC(=O)Cc2cc[c]cc2)c1 + hydrogen atom ([H]) | 4.901
C-H: Nc1cccc(NC(=O)Cc2[c]cccc2)c1 + hydrogen atom ([H]) | 4.896
C-H: Nc1cccc(NC(=O)Cc2c[c]ccc2)c1 + hydrogen atom ([H]) | 4.889
C-H: Nc1c[c]cc(NC(=O)Cc2ccccc2)c1 + hydrogen atom ([H]) | 4.885
C-N: Nc1c[c]ccc1 + [NH]C(=O)Cc1ccccc1 | 4.860
C-N: amino radical ([NH2]) + O=C(Cc1ccccc1)Nc1c[c]ccc1 | 4.539
C-C: [CH2]C(=O)Nc1cccc(N)c1 + phenyl radical ([c]1ccccc1) | 4.337
N-H: Nc1cccc([N]C(=O)Cc2ccccc2)c1 + hydrogen atom ([H]) | 4.178
N-H: [NH]c1cccc(NC(=O)Cc2ccccc2)c1 + hydrogen atom ([H]) | 3.966
C-H: Nc1cccc(NC(=O)[CH]c2ccccc2)c1 + hydrogen atom ([H]) | 3.856
C-N: [NH]c1cccc(N)c1 + O=[C]Cc1ccccc1 | 3.717
C-C: Nc1cccc(N[C]=O)c1 + benzyl radical ([CH2]c1ccccc1) | 3.310

### CC(C)(C)c1cccc(Cl)c1

C-H: CC(C)(C)c1cc[c]c(Cl)c1 + hydrogen atom ([H]) | 4.977
C-H: CC(C)(C)c1[c]c(Cl)ccc1 + hydrogen atom ([H]) | 4.904
C-H: CC(C)(C)c1c[c]cc(Cl)c1 + hydrogen atom ([H]) | 4.881
C-H: CC(C)(C)c1[c]ccc(Cl)c1 + hydrogen atom ([H]) | 4.860
C-H: [CH2]C(C)(C)c1cccc(Cl)c1 + hydrogen atom ([H]) | 4.429
C-C: tert-butyl radical (C[C](C)C) + Clc1c[c]ccc1 | 4.283
C-Cl: CC(C)(C)c1c[c]ccc1 + chlorine atom ([Cl]) | 4.207
C-C: methyl radical ([CH3]) + C[C](C)c1cccc(Cl)c1 | 3.288

### C#CCC(C)OS(C)(=O)=O

C-H: [C]#CCC(C)OS(C)(=O)=O + hydrogen atom ([H]) | 5.791
C-C: [C]#C + [CH2]C(C)OS(C)(=O)=O | 5.490
C-H: C#CCC(C)OS([CH2])(=O)=O + hydrogen atom ([H]) | 4.533
C-H: C#CCC([CH2])OS(C)(=O)=O + hydrogen atom ([H]) | 4.489
C-H: C#CC[C](C)OS(C)(=O)=O + hydrogen atom ([H]) | 4.320
C-C: C#CC[CH]OS(C)(=O)=O + methyl radical ([CH3]) | 4.008
C-H: C#C[CH]C(C)OS(C)(=O)=O + hydrogen atom ([H]) | 3.948
C-O: C#CC[CH]C + CS([O])(=O)=O | 3.925
O-S: C#CCC(C)[O] + C[S](=O)=O | 3.587
C-C: C#C[CH2] + C[CH]OS(C)(=O)=O | 3.421
C-S: C#CCC(C)O[S](=O)=O + methyl radical ([CH3]) | 3.406

### C=CCC(C)C(=O)N=[N+]=[N-]

C-H: [CH]=CCC(C)C(=O)N=[N+]=[N-] + hydrogen atom ([H]) | 4.817
C-H: C=[C]CC(C)C(=O)N=[N+]=[N-] + hydrogen atom ([H]) | 4.688
C-H: [CH2]C(CC=C)C(=O)N=[N+]=[N-] + hydrogen atom ([H]) | 4.426
C-C: vinyl radical ([CH]=C) + [CH2]C(C)C(=O)N=[N+]=[N-] | 4.374
C-C: C=CC[CH]C + [N-]=[N+]=N[C]=O | 3.863
C-H: C=CC[C](C)C(=O)N=[N+]=[N-] + hydrogen atom ([H]) | 3.862
C-H: C=C[CH]C(C)C(=O)N=[N+]=[N-] + hydrogen atom ([H]) | 3.735
C-C: C=CC[CH]C(=O)N=[N+]=[N-] + methyl radical ([CH3]) | 3.572
C-N: C=CCC(C)[C]=O + [N]=[N+]=[N-] | 3.402
C-C: allyl radical ([CH2]C=C) + C[CH]C(=O)N=[N+]=[N-] | 2.875